**Bond dissociation enthalpies, calculated (isolated molecules, 298.15 K, some bonds left out, ±0.5 kcal/mol)**

CNC(=O)C(N)Cc1ccccc1:

bond: radicals formed, bond dissociation enthalpy (kcal/mol)
C-N: [CH3] + [NH]C(=O)C(N)Cc1ccccc1, 98.1
C-N: C[NH] + NC([C]=O)Cc1ccccc1, 98.9
C-C: CN[C]=O + N[CH]Cc1ccccc1, 83.9
C-N: CNC(=O)[CH]Cc1ccccc1 + [NH2], 84.1
C-C: CNC(=O)[CH]N + [CH2]c1ccccc1, 63.8
C-C: [CH2]C(N)C(=O)NC + [c]1ccccc1, 105.0
C-H: [CH2]NC(=O)C(N)Cc1ccccc1 + [H], 93.1
N-H: C[N]C(=O)C(N)Cc1ccccc1 + [H], 109.7
C-H: CNC(=O)[C](N)Cc1ccccc1 + [H], 86.1
N-H: CNC(=O)C([NH])Cc1ccccc1 + [H], 101.4
C-H: CNC(=O)C(N)[CH]c1ccccc1 + [H], 91.1
C-H: CNC(=O)C(N)Cc1[c]cccc1 + [H], 111.9
C-H: CNC(=O)C(N)Cc1c[c]ccc1 + [H], 112.4
C-H: CNC(=O)C(N)Cc1cc[c]cc1 + [H], 112.8

CNC(=O)C(N)N(C)C:

C-N: [CH3] + CN(C)C(N)C([NH])=O, 97.8
C-N: C[NH] + CN(C)C(N)[C]=O, 100.2
C-C: CN[C]=O + CN(C)[CH]N, 83.3
C-N: CNC(=O)[CH]N(C)C + [NH2], 79.9
C-N: CNC(=O)[CH]N + C[N]C, 67.3
C-N: C[N]C(N)C(=O)NC + [CH3], 79.8
C-H: [CH2]NC(=O)C(N)N(C)C + [H], 93.2
C-H: CNC(=O)[C](N)N(C)C + [H], 83.7
N-H: CNC(=O)C([NH])N(C)C + [H], 100.6
C-H: [CH2]N(C)C(N)C(=O)NC + [H], 94.8

CNC(=O)C(N)NC(C)=O:

C-N: [CH3] + CC(=O)NC(N)C([NH])=O, 99.5
C-N: C[NH] + CC(=O)NC(N)[C]=O, 104.2
C-C: CN[C]=O + CC(=O)N[CH]N, 86.7
C-N: CNC(=O)[CH]NC(C)=O + [NH2], 78.0
C-N: CNC(=O)[CH]N + CC([NH])=O, 86.1
C-N: CNC(=O)C([NH])N + C[C]=O, 98.5
C-C: CNC(=O)C(N)N[C]=O + [CH3], 89.3
C-H: [CH2]NC(=O)C(N)NC(C)=O + [H], 93.6
C-H: CNC(=O)[C](N)NC(C)=O + [H], 83.0
N-H: CNC(=O)C([NH])NC(C)=O + [H], 103.3
N-H: CNC(=O)C(N)[N]C(C)=O + [H], 109.8
C-H: [CH2]C(=O)NC(N)C(=O)NC + [H], 98.3